Calculated proton affinities (gas phase, 298.15 K, ±0.5 kcal/mol)

O=C(OCF)C(O)S

| ion formed | atom | proton affinity (kcal/mol) |
| --- | --- | --- |
| OC(S)C(=[OH+])OCF | O | 191.1 |
| O=C(OCF)C(O)[SH2+] | S | 182.4 |
| O=C(OCF)C([OH2+])S | O | 179.7 |
| O=C([OH+]CF)C(O)S | O | 173.0 |

CC(=O)C=CC(Br)C=O

| ion formed | atom | proton affinity (kcal/mol) |
| --- | --- | --- |
| CC(=[OH+])C=CC(Br)C=O | O | 199.0 |

N#Cc1ccc(C(=O)CC(=O)CF)cc1

| ion formed | atom | proton affinity (kcal/mol) |
| --- | --- | --- |
| N#Cc1ccc(C(=[OH+])CC(=O)CF)cc1 | O | 202.8 |
| [NH+]#Cc1ccc(C(=O)CC(=O)CF)cc1 | N | 190.9 |

CC(C)CC(=O)C=CCC1CC1

| ion formed | atom | proton affinity (kcal/mol) |
| --- | --- | --- |
| CC(C)CC(=[OH+])C=CCC1CC1 | O | 211.3 |

OCC(Br)C(F)(F)F

| ion formed | atom | proton affinity (kcal/mol) |
| --- | --- | --- |
| [OH2+]CC(Br)C(F)(F)F | O | 178.8 |

CS(=O)(=O)C(=O)CCC(=O)C1CCC1

| ion formed | atom | proton affinity (kcal/mol) |
| --- | --- | --- |
| CS(=O)(=O)C(=O)CCC(=[OH+])C1CCC1 | O | 208.8 |
| CS(=O)(=[OH+])C(=O)CCC(=O)C1CCC1 | O | 205.7 |

CSc1cnc(C=O)cn1

| ion formed | atom | proton affinity (kcal/mol) |
| --- | --- | --- |
| CSc1c[nH+]c(C=O)cn1 | N | 212.1 |
| CSc1cnc(C=O)c[nH+]1 | N | 208.2 |
| CSc1cnc(C=[OH+])cn1 | O | 205.2 |
| C[SH+]c1cnc(C=O)cn1 | S | 187.0 |

CS(=O)(=O)N1CCN(CN)CC1

| ion formed | atom | proton affinity (kcal/mol) |
| --- | --- | --- |
| CS(=O)(=O)N1CC[NH+](CN)CC1 | N | 229.2 |

O=C(OCC(F)(F)F)C(O)Br

| ion formed | atom | proton affinity (kcal/mol) |
| --- | --- | --- |
| OC(Br)C(=[OH+])OCC(F)(F)F | O | 185.3 |
| O=C([OH+]CC(F)(F)F)C(O)Br | O | 166.1 |

SCSCC1CC1

| ion formed | atom | proton affinity (kcal/mol) |
| --- | --- | --- |
| SC[SH+]CC1CC1 | S | 201.2 |
| [SH2+]CSCC1CC1 | S | 192.5 |